Reaction energies, calculated (isolated molecules, 298.15 K, from a machine-learned potential, ±0.03 eV):

reaction: type | ΔH (eV)
CC(=O)C=C[Si](C)(C)C + hydrogen bromide, Br = CC(=O)CC(Br)[Si](C)(C)C: addition of hydrogen bromide to the C=C bond | -0.669
CC(=O)C=C[Si](C)(C)C + water, O = CC(=O)C(O)C[Si](C)(C)C: addition of water to the C=C bond | -0.488
CC(=O)C=C[Si](C)(C)C + hydrogen chloride, Cl = CC(=O)CC(Cl)[Si](C)(C)C: addition of hydrogen chloride to the C=C bond | -0.537
CC(=O)C=C[Si](C)(C)C + bromine, BrBr = CC(=O)C(Br)C(Br)[Si](C)(C)C: addition of bromine to the C=C bond | -1.097
CC(=O)C=C[Si](C)(C)C + methane, C = ethane, CC + C[Si](C)(C)C=CC=O: exchange of groups with methane | 0.413
CC(=O)C=C[Si](C)(C)C + hydrogen bromide, Br = CC(=O)C(Br)C[Si](C)(C)C: addition of hydrogen bromide to the C=C bond | -0.640
CC(=O)C=C[Si](C)(C)C + hydroxylamine, NO = CC(C=C[Si](C)(C)C)=NO + water, O: oxime formation | -0.545
CC(=O)C=C[Si](C)(C)C + methylamine, CN = CN=C(C)C=C[Si](C)(C)C + water, O: imine formation with methylamine | -0.052
CC(=O)C=Cc1ccc(C#N)cc1 + nitric acid, O[N+](=O)[O-] = CC(=O)C=Cc1ccc(C#N)cc1[N+](=O)[O-] + water, O: nitration of the aromatic ring with nitric acid | -1.039
CC(=O)C=Cc1ccc(C#N)cc1 + 1,3-butadiene, C=CC=C = CC(=O)C1CC=CCC1c1ccc(C#N)cc1: Diels-Alder reaction with 1,3-butadiene | -1.584
CC(=O)C=Cc1ccc(C#N)cc1 + water, O = CC(=O)CC(O)c1ccc(C#N)cc1: addition of water to the C=C bond | -0.393
CC(=O)C=Cc1ccc(C#N)cc1 + hydrogen cyanide, C#N = CC(O)(C#N)C=Cc1ccc(C#N)cc1: addition of hydrogen cyanide to the carbonyl group | -0.361
CC(=O)C=Cc1ccc(C#N)cc1 + water, O = CC(=O)C=Cc1ccc(C(N)=O)cc1: addition of water to the C≡N bond | -0.778
CC(=O)C=Cc1ccc(C#N)cc1 + hydrogen bromide, Br = CC(=O)C(Br)Cc1ccc(C#N)cc1: addition of hydrogen bromide to the C=C bond | -0.547
CC(=O)C=Cc1ccc(C#N)cc1 + bromine, BrBr = CC(=O)C(Br)C(Br)c1ccc(C#N)cc1: addition of bromine to the C=C bond | -0.963
CC(=O)C=Cc1ccc(C#N)cc1 + chlorine, ClCl = CC(=O)C=Cc1ccc(C#N)cc1Cl + hydrogen chloride, Cl: chlorination of the aromatic ring | -1.191